Computed bond dissociation enthalpies (gas phase, 298.15 K, from a machine-learned potential, ±0.018 eV):

CC=CC(=O)OC

bond: radicals formed; bond dissociation enthalpy (eV)
- C-C: [CH3] (methyl radical) + [CH]=CC(=O)OC; 4.510
- C-C: [CH]=CC + CO[C]=O; 4.628
- C-O: CC=C[C]=O + C[O] (methoxy radical); 4.313
- C-O: CC=CC([O])=O + [CH3] (methyl radical); 3.796
- C-H: [CH2]C=CC(=O)OC + [H] (hydrogen atom); 3.724
- C-H: C[C]=CC(=O)OC + [H] (hydrogen atom); 4.707
- C-H: CC=[C]C(=O)OC + [H] (hydrogen atom); 4.893
- C-H: [CH2]OC(=O)C=CC + [H] (hydrogen atom); 4.288

CC=CC=O

- C-C: [CH3] (methyl radical) + [CH]=CC=O; 4.499
- C-C: [CH]=CC + [CH]=O (formyl radical); 4.266
- C-H: [CH2]C=CC=O + [H] (hydrogen atom); 3.706
- C-H: C[C]=CC=O + [H] (hydrogen atom); 4.710
- C-H: CC=[C]C=O + [H] (hydrogen atom); 4.899
- C-H: CC=C[C]=O + [H] (hydrogen atom); 3.911